## Computed heats of reaction (isolated molecules, 298.15 K, ±0.03 eV)

{"reaction": "CC(=O)Oc1nc(C(C)=O)cs1 + [H][H] → CC(=O)Oc1nc(C(C)O)cs1", "type": "hydrogenation of the C=O bond", "reaction_enthalpy_ev": -0.553, "gibbs_energy_of_reaction_ev": -0.164}
{"reaction": "CC(=O)Oc1nc(C(C)C)cs1 + C → CC + CCc1csc(OC(C)=O)n1", "type": "exchange of groups with methane", "reaction_enthalpy_ev": 0.251, "gibbs_energy_of_reaction_ev": 0.186}